Conformers (calculated, gas phase, atoms numbered as in the SMILES, hydrogens last, machine-learned potential, ±0.1 kcal/mol)

FC(F)(F)OCC=C=CS

| conformer | shape | ΔE (kcal/mol) |
| --- | --- | --- |
| 1 | F1-C2-O5-C6 62°; C2-O5-C6-C7 -171°; O5-C6-C7-C8 -122°; C8-C9-S10-H15 -1° | 0.00 |
| 2 | F1-C2-O5-C6 -179°; C2-O5-C6-C7 -175°; O5-C6-C7-C8 -121°; C8-C9-S10-H15 -2° | 0.14 |
| 3 | F1-C2-O5-C6 -55°; C2-O5-C6-C7 -166°; O5-C6-C7-C8 -121°; C8-C9-S10-H15 0° | 0.17 |
| 4 | F1-C2-O5-C6 -63°; C2-O5-C6-C7 -95°; O5-C6-C7-C8 123°; C8-C9-S10-H15 0° | 0.62 |
| 5 | F1-C2-O5-C6 65°; C2-O5-C6-C7 99°; O5-C6-C7-C8 0°; C8-C9-S10-H15 7° | 0.83 |

O=C(CC(F)F)O/N=C\Br

| conformer | shape | ΔE (kcal/mol) |
| --- | --- | --- |
| 1 | O1-C2-C3-C4 -31°; C2-C3-C4-F5 173°; O1-C2-O7-N8 -3°; C2-O7-N8-C9 176° | 0.00 |
| 2 | O1-C2-C3-C4 9°; C2-C3-C4-F5 74°; O1-C2-O7-N8 177°; C2-O7-N8-C9 179° | 0.83 |
| 3 | O1-C2-C3-C4 -107°; C2-C3-C4-F5 57°; O1-C2-O7-N8 -179°; C2-O7-N8-C9 177° | 2.08 |
| 4 | O1-C2-C3-C4 -112°; C2-C3-C4-F5 -72°; O1-C2-O7-N8 0°; C2-O7-N8-C9 175° | 2.45 |

O=C(O)CC(O)(O)CC1CC1

| conformer | shape | ΔE (kcal/mol) |
| --- | --- | --- |
| 1 | O1-C2-O3-H12 0°; O1-C2-C4-C5 38°; C2-C4-C5-O6 -59°; C4-C5-O6-H15 50°; C4-C5-O7-H16 177°; hydrogen bond O6-H···O1 1.96 Å | 0.00 |
| 2 | O1-C2-O3-H12 0°; O1-C2-C4-C5 42°; C2-C4-C5-O6 -60°; C4-C5-O6-H15 46°; C4-C5-O7-H16 -167°; hydrogen bond O6-H···O1 1.94 Å | 1.35 |
| 3 | O1-C2-O3-H12 3°; O1-C2-C4-C5 -128°; C2-C4-C5-O6 49°; C4-C5-O6-H15 173°; C4-C5-O7-H16 54° | 1.84 |
| 4 | O1-C2-O3-H12 -2°; O1-C2-C4-C5 -18°; C2-C4-C5-O6 61°; C4-C5-O6-H15 -60°; C4-C5-O7-H16 -166°; hydrogen bond O6-H···O1 2.07 Å | 2.33 |
| 5 | O1-C2-O3-H12 -3°; O1-C2-C4-C5 127°; C2-C4-C5-O6 70°; C4-C5-O6-H15 -50°; C4-C5-O7-H16 175° | 2.39 |

C=C(/C=C/Cl)OC(F)(F)F

| conformer | shape | ΔE (kcal/mol) |
| --- | --- | --- |
| 1 | C1-C2-C3-C4 -180°; C1-C2-O6-C7 0°; C2-O6-C7-F8 -180° | 0.00 |
| 2 | C1-C2-C3-C4 37°; C1-C2-O6-C7 4°; C2-O6-C7-F8 -63° | 2.78 |
| 3 | C1-C2-C3-C4 -43°; C1-C2-O6-C7 125°; C2-O6-C7-F8 73° | 3.14 |
| 4 | C1-C2-C3-C4 37°; C1-C2-O6-C7 81°; C2-O6-C7-F8 174° | 3.42 |

C=C(/C=C\Cl)OC(F)(F)F

| conformer | shape | ΔE (kcal/mol) |
| --- | --- | --- |
| 1 | C1-C2-C3-C4 24°; C1-C2-O6-C7 3°; C2-O6-C7-F8 179° | 0.00 |
| 2 | C1-C2-C3-C4 -26°; C1-C2-O6-C7 95°; C2-O6-C7-F8 57° | 0.12 |
| 3 | C1-C2-C3-C4 180°; C1-C2-O6-C7 -1°; C2-O6-C7-F8 -179° | 0.41 |

Sc1ccc(CCl)o1

| conformer | shape | ΔE (kcal/mol) |
| --- | --- | --- |
| 1 | H9-S1-C2-C3 113°; C4-C5-C6-Cl7 -101° | 0.00 |
| 2 | H9-S1-C2-C3 4°; C4-C5-C6-Cl7 -103° | 1.80 |